Computed acidities (gas phase, 298.15 K, ±1.9 kJ/mol):

CNC(=O)C(N)C(C)=O:

{"ion_formed": "CNC(=O)[C-](N)C(C)=O", "atom": "C", "deprotonation_enthalpy_kj_per_mol": 1443}
{"ion_formed": "C[N-]C(=O)C(N)C(C)=O", "atom": "N", "deprotonation_enthalpy_kj_per_mol": 1469}
{"ion_formed": "[CH2-]C(=O)C(N)C(=O)NC", "atom": "C", "deprotonation_enthalpy_kj_per_mol": 1483}

CC(=O)NCPF:

{"ion_formed": "CC(=O)[N-]CPF", "atom": "N", "deprotonation_enthalpy_kj_per_mol": 1463}
{"ion_formed": "[CH2-]C(=O)NCPF", "atom": "C", "deprotonation_enthalpy_kj_per_mol": 1553}